Computed positions (Å) and forces (eV/Å, ±0.009), a distorted molecule. Atoms in the order of the SMILES, hydrogens last

**CN(C)NC(=S)NS(C)(=O)=O**

Energy above the relaxed shape: 0.39 eV

atom x y z Fx Fy Fz
C1 -0.41 2.24 1.56 1.45 1.05 -1.15
N2 -0.86 1.42 0.42 1.02 0.39 0.95
C3 -2.06 1.93 -0.18 0.44 0.00 -1.36
N4 -1.05 0.16 0.90 -0.76 -2.94 0.94
C5 -0.39 -0.97 0.41 -0.44 2.03 -0.25
S6 -0.71 -2.48 0.92 -0.23 -0.57 0.39
N7 0.53 -0.62 -0.55 0.15 -1.46 0.04
S8 1.27 -1.59 -1.69 3.13 2.64 2.41
C9 2.36 -2.57 -0.68 0.28 1.18 0.04
O10 2.02 -0.63 -2.45 -0.52 -0.75 0.33
O11 0.34 -2.43 -2.25 -2.65 -2.39 -2.03
H12 0.55 1.85 1.94 -0.67 -0.02 -0.13
H13 -0.18 3.25 1.17 -0.16 -0.39 0.16
H14 -1.13 2.36 2.35 -0.57 -0.27 0.47
H15 -2.86 2.02 0.54 -0.52 -0.01 0.09
H16 -2.31 1.26 -1.04 -0.15 0.56 0.75
H17 -1.78 2.91 -0.58 -0.44 0.02 -0.01
H18 -1.78 -0.04 1.62 0.92 0.23 -0.91
H19 0.59 0.33 -0.78 0.03 1.57 -0.19
H20 3.09 -1.88 -0.21 -0.49 -0.40 -0.20
H21 2.87 -3.23 -1.35 0.33 -0.47 -0.45
H22 1.77 -3.12 0.04 -0.16 0.03 0.10